## Computed vibrations of O=C(c1nccs1)[C@H]1CC[C@H]2CSC[C@H]2C1, C12H15NOS2 (gas phase, harmonic)

Vibrational wavenumbers, cm⁻¹: 29, 39, 61, 86, 121, 154, 182, 193, 209, 273, 307, 337, 340, 393, 431, 486, 491, 500, 594, 614, 624, 674, 717, 743, 757, 759, 770, 794, 804, 848, 884, 893, 900, 912, 932, 947, 964, 974, 1036, 1050, 1063, 1082, 1088, 1100, 1122, 1145, 1177, 1184, 1195, 1221, 1247, 1257, 1274, 1289, 1294, 1323, 1347, 1350, 1359, 1364, 1374, 1392, 1397, 1414, 1437, 1490, 1492, 1496, 1499, 1514, 1524, 1738, 3022, 3024, 3031, 3039, 3044, 3052, 3062, 3068, 3072, 3089, 3099, 3114, 3120, 3231, 3262
Zero-point energy: 666.3 kJ/mol
Entropy at 298.15 K (vibrations below 60 cm^-1 counted as 60): 502.4 J/(mol K)
Rotational constants (GHz): 0.953, 0.216, 0.203